Enthalpies of isomers of C17H22FN3O2S (calculated, gas phase, 298.15 K, ±1.4 kJ/mol)

| isomer | ΔH relative to the lowest isomer listed (kJ/mol) |
| --- | --- |
| COC(=O)[C@H]1C[C@H](CCCc2ccc3ncsc3c2)N[C@H](F)[C@H]1N | 7 |
| COC(=O)[C@H]1C[C@@H](CCCc2ccc3ncsc3c2)N[C@H](F)[C@H]1N | 7 |
| COC(=O)[C@H]1C[C@H](CCCc2ccc3ncsc3c2)N[C@H](F)[C@@H]1N | 3 |
| COC(=O)[C@H]1C[C@@H](CCCc2ccc3ncsc3c2)N[C@H](F)[C@@H]1N | 0 |